Bond dissociation enthalpies (computed, isolated molecules, 298.15 K, ±2 kJ/mol)

CC(=O)Oc1nccc([N+](=O)[O-])n1

bond: radicals formed, bond dissociation enthalpy (kJ/mol)
C-N: CC(=O)Oc1n[c]ccn1 + O=[N+][O-], 266
C-O: C[C]=O + [O]c1nccc([N+](=O)[O-])n1, 369
C-C: [CH3] + O=[C]Oc1nccc([N+](=O)[O-])n1, 395
C-H: [CH2]C(=O)Oc1nccc([N+](=O)[O-])n1 + [H], 414
C-O: CC([O])=O + O=[N+]([O-])c1ccn[c]n1, 426
C-H: CC(=O)Oc1n[c]cc([N+](=O)[O-])n1 + [H], 456
C-H: CC(=O)Oc1nc[c]c([N+](=O)[O-])n1 + [H], 493

CC(=O)Oc1oc(C(C)(C)C)cc1C(C)(C)C

C-O: C[C]=O + CC(C)(C)c1cc(C(C)(C)C)c([O])o1, 215
C-C: C[C](C)c1cc(C(C)(C)C)c(OC(C)=O)o1 + [CH3], 307
C-C: C[C](C)c1cc(C(C)(C)C)oc1OC(C)=O + [CH3], 323
C-C: [CH3] + CC(C)(C)c1cc(C(C)(C)C)c(O[C]=O)o1, 397
C-H: [CH2]C(=O)Oc1oc(C(C)(C)C)cc1C(C)(C)C + [H], 412
C-H: [CH2]C(C)(C)c1cc(C(C)(C)C)oc1OC(C)=O + [H], 429
C-H: [CH2]C(C)(C)c1cc(C(C)(C)C)c(OC(C)=O)o1 + [H], 430
C-O: CC([O])=O + CC(C)(C)c1[c]oc(C(C)(C)C)c1, 442
C-C: CC(=O)Oc1[c]cc(C(C)(C)C)o1 + C[C](C)C, 453
C-C: CC(=O)Oc1o[c]cc1C(C)(C)C + C[C](C)C, 461
C-H: CC(=O)Oc1oc(C(C)(C)C)[c]c1C(C)(C)C + [H], 497

NC(C(=O)O)c1cccs1

C-N: [NH2] + O=C(O)[CH]c1cccs1, 270
C-C: N[CH]c1cccs1 + O=[C]O, 293
C-H: N[C](C(=O)O)c1cccs1 + [H], 296
C-C: N[CH]C(=O)O + [c]1cccs1, 360
N-H: [NH]C(C(=O)O)c1cccs1 + [H], 427
C-O: NC([C]=O)c1cccs1 + [OH], 455
O-H: NC(C([O])=O)c1cccs1 + [H], 460
C-H: NC(C(=O)O)c1c[c]cs1 + [H], 483
C-H: NC(C(=O)O)c1[c]ccs1 + [H], 484
C-H: NC(C(=O)O)c1cc[c]s1 + [H], 492

CC(C=O)C=O

C-C: C[CH]C=O + [CH]=O, 296
C-C: [CH3] + O=C[CH]C=O, 330
C-H: C[C](C=O)C=O + [H], 347
C-H: CC([C]=O)C=O + [H], 372
C-H: [CH2]C(C=O)C=O + [H], 427

C#CCC(C)O

C-C: C#C[CH2] + C[CH]O, 322
C-C: C#CC[CH]O + [CH3], 370
C-H: C#C[CH]C(C)O + [H], 381
C-H: C#CC[C](C)O + [H], 396
C-O: C#CC[CH]C + [OH], 408
C-H: C#CCC([CH2])O + [H], 431
O-H: C#CCC(C)[O] + [H], 450
C-C: [C]#C + [CH2]C(C)O, 532
C-H: [C]#CCC(C)O + [H], 557

OCc1cc(Cl)cc(-c2ccccc2)n1

C-H: O[CH]c1cc(Cl)cc(-c2ccccc2)n1 + [H], 333
C-O: [OH] + [CH2]c1cc(Cl)cc(-c2ccccc2)n1, 354
C-Cl: OCc1c[c]cc(-c2ccccc2)n1 + [Cl], 403
C-C: [CH2]O + Clc1c[c]nc(-c2ccccc2)c1, 408
O-H: [O]Cc1cc(Cl)cc(-c2ccccc2)n1 + [H], 445
C-H: OCc1cc(Cl)cc(-c2[c]cccc2)n1 + [H], 468
C-H: OCc1cc(Cl)cc(-c2c[c]ccc2)n1 + [H], 472
C-H: OCc1cc(Cl)cc(-c2cc[c]cc2)n1 + [H], 473
C-H: OCc1cc(Cl)[c]c(-c2ccccc2)n1 + [H], 479
C-H: OCc1[c]c(Cl)cc(-c2ccccc2)n1 + [H], 483
C-C: OCc1cc(Cl)c[c]n1 + [c]1ccccc1, 484

CN=C(CC(C)=O)OC

C-O: CN=C([O])CC(C)=O + [CH3], 296
C-C: [CH2]C(=NC)OC + C[C]=O, 318
C-N: [CH3] + COC(=[N])CC(C)=O, 332
C-C: CN=C(C[C]=O)OC + [CH3], 357
C-C: CN=[C]OC + [CH2]C(C)=O, 364
C-H: [CH2]N=C(CC(C)=O)OC + [H], 372
C-H: CN=C([CH]C(C)=O)OC + [H], 380
C-O: CN=[C]CC(C)=O + C[O], 398
C-H: [CH2]C(=O)CC(=NC)OC + [H], 402
C-H: [CH2]OC(CC(C)=O)=NC + [H], 414

c1cc2c(nn1)SCC2

C-H: [CH]1CSc2nnccc21 + [H], 353
C-H: [CH]1Cc2ccnnc2S1 + [H], 382
C-H: [c]1cc2c(nn1)SCC2 + [H], 455
C-H: [c]1cnnc2c1CCS2 + [H], 465